Calculated bond dissociation enthalpy by substituent (gas phase, 298.15 K, from a machine-learned potential, ±0.5 kcal/mol)

substituent,molecule,product,bond dissociation enthalpy (kcal/mol)
methoxycarbonyl,COCC(C)CC(=O)OC,C[CH]COC + [CH2]C(=O)OC,86.2
chloro,COCC(C)CCl,C[CH]COC + [CH2]Cl,89.2
acetyl,COCC(C)CC(C)=O,C[CH]COC + [CH2]C(C)=O,84.3
carbamoyl,COCC(C)CC(N)=O,C[CH]COC + [CH2]C(N)=O,87.2
ethyl,CCCC(C)COC,[CH2]CC + C[CH]COC,88.2
ethynyl,C#CCC(C)COC,C#C[CH2] + C[CH]COC,79.2
methylsulfonyl,COCC(C)CS(C)(=O)=O,C[CH]COC + [CH2]S(C)(=O)=O,92.8
methylthio,COCC(C)CSC,C[CH]COC + [CH2]SC,81.7
tert-butyl,COCC(C)CC(C)(C)C,C[CH]COC + [CH2]C(C)(C)C,87.0
trifluoromethyl,COCC(C)CC(F)(F)F,C[CH]COC + [CH2]C(F)(F)F,92.2
methyl,CCC(C)COC,[CH2]C + C[CH]COC,87.8
phenyl,COCC(C)Cc1ccccc1,C[CH]COC + [CH2]c1ccccc1,78.1
vinyl,C=CCC(C)COC,[CH2]C=C + C[CH]COC,74.7
H,COCC(C)C,C[CH]COC + [CH3],89.5
bromo,COCC(C)CBr,C[CH]COC + [CH2]Br,90.5
methoxy,COCC(C)COC,[CH2]OC + C[CH]COC,86.6
dimethylamino,COCC(C)CN(C)C,C[CH]COC + [CH2]N(C)C,80.8
carboxy,COCC(C)CC(=O)O,C[CH]COC + [CH2]C(=O)O,86.3
acetamido,COCC(C)CNC(C)=O,C[CH]COC + [CH2]NC(C)=O,84.6
hydroxy,COCC(C)CO,C[CH]COC + [CH2]O,88.0
aminomethyl,COCC(C)CCN,C[CH]COC + [CH2]CN,89.0
amino,COCC(C)CN,C[CH]COC + [CH2]N,81.9
nitro,COCC(C)C[N+](=O)[O-],C[CH]COC + [CH2][N+](=O)[O-],91.1
fluoro,COCC(C)CF,C[CH]COC + [CH2]F,92.0
formyl,COCC(C)CC=O,C[CH]COC + [CH2]C=O,82.9
hydroxymethyl,COCC(C)CCO,C[CH]COC + [CH2]CO,90.7
cyano,COCC(C)CC#N,C[CH]COC + [CH2]C#N,84.6
isopropyl,COCC(C)CC(C)C,C[CH]COC + [CH2]C(C)C,88.4
benzyl,COCC(C)CCc1ccccc1,C[CH]COC + [CH2]Cc1ccccc1,89.3
mercapto,COCC(C)CS,C[CH]COC + [CH2]S,83.6
acetoxy,COCC(C)COC(C)=O,C[CH]COC + [CH2]OC(C)=O,89.5
cyclopropyl,COCC(C)CC1CC1,C[CH]COC + [CH2]C1CC1,86.4

substituent,molecule,product,bond dissociation enthalpy (kcal/mol)
carbamoyl,NC(=O)C1CCNC(=O)C1,NC(=O)C1[CH]CNC(=O)C1 + [H],100.7
ethyl,CCC1CCNC(=O)C1,CCC1[CH]CNC(=O)C1 + [H],99.8
formyl,O=CC1CCNC(=O)C1,O=CC1[CH]CNC(=O)C1 + [H],99.9
cyclopropyl,O=C1CC(C2CC2)CCN1,O=C1CC(C2CC2)[CH]CN1 + [H],100.8
methyl,CC1CCNC(=O)C1,CC1[CH]CNC(=O)C1 + [H],100.0
methoxy,COC1CCNC(=O)C1,COC1[CH]CNC(=O)C1 + [H],101.4
trifluoromethyl,O=C1CC(C(F)(F)F)CCN1,O=C1CC(C(F)(F)F)[CH]CN1 + [H],100.6
chloro,O=C1CC(Cl)CCN1,O=C1CC(Cl)[CH]CN1 + [H],99.3
hydroxymethyl,O=C1CC(CO)CCN1,O=C1CC(CO)[CH]CN1 + [H],100.3
aminomethyl,NCC1CCNC(=O)C1,NCC1[CH]CNC(=O)C1 + [H],99.4
mercapto,O=C1CC(S)CCN1,O=C1CC(S)[CH]CN1 + [H],98.7
acetamido,CC(=O)NC1CCNC(=O)C1,CC(=O)NC1[CH]CNC(=O)C1 + [H],101.0
tert-butyl,CC(C)(C)C1CCNC(=O)C1,CC(C)(C)C1[CH]CNC(=O)C1 + [H],99.4
bromo,O=C1CC(Br)CCN1,O=C1CC(Br)[CH]CN1 + [H],99.4
acetoxy,CC(=O)OC1CCNC(=O)C1,CC(=O)OC1[CH]CNC(=O)C1 + [H],100.8
amino,NC1CCNC(=O)C1,NC1[CH]CNC(=O)C1 + [H],100.5
fluoro,O=C1CC(F)CCN1,O=C1CC(F)[CH]CN1 + [H],101.4
vinyl,C=CC1CCNC(=O)C1,C=CC1[CH]CNC(=O)C1 + [H],100.0
ethynyl,C#CC1CCNC(=O)C1,C#CC1[CH]CNC(=O)C1 + [H],100.7
cyano,N#CC1CCNC(=O)C1,N#CC1[CH]CNC(=O)C1 + [H],100.9
benzyl,O=C1CC(Cc2ccccc2)CCN1,O=C1CC(Cc2ccccc2)[CH]CN1 + [H],99.9
phenyl,O=C1CC(c2ccccc2)CCN1,O=C1CC(c2ccccc2)[CH]CN1 + [H],99.8
hydroxy,O=C1CC(O)CCN1,O=C1CC(O)[CH]CN1 + [H],101.4
isopropyl,CC(C)C1CCNC(=O)C1,CC(C)C1[CH]CNC(=O)C1 + [H],99.6
dimethylamino,CN(C)C1CCNC(=O)C1,CN(C)C1[CH]CNC(=O)C1 + [H],100.0
nitro,O=C1CC([N+](=O)[O-])CCN1,O=C1CC([N+](=O)[O-])[CH]CN1 + [H],100.8
methylsulfonyl,CS(=O)(=O)C1CCNC(=O)C1,CS(=O)(=O)C1[CH]CNC(=O)C1 + [H],99.9
acetyl,CC(=O)C1CCNC(=O)C1,CC(=O)C1[CH]CNC(=O)C1 + [H],100.1
methoxycarbonyl,COC(=O)C1CCNC(=O)C1,COC(=O)C1[CH]CNC(=O)C1 + [H],100.6
methylthio,CSC1CCNC(=O)C1,CSC1[CH]CNC(=O)C1 + [H],99.0
H,O=C1CCCCN1,O=C1CC[CH]CN1 + [H],99.6
carboxy,O=C1CC(C(=O)O)CCN1,O=C1CC(C(=O)O)[CH]CN1 + [H],100.3

substituent,molecule,product,bond dissociation enthalpy (kcal/mol)
acetoxy,CC(=O)Oc1ccccc1F,CC(=O)Oc1[c]cccc1F + [H],114.9
cyclopropyl,Fc1ccccc1C1CC1,Fc1ccc[c]c1C1CC1 + [H],111.7
ethyl,CCc1ccccc1F,CCc1[c]cccc1F + [H],112.8
methylsulfonyl,CS(=O)(=O)c1ccccc1F,CS(=O)(=O)c1[c]cccc1F + [H],115.5
hydroxy,Oc1ccccc1F,Oc1[c]cccc1F + [H],115.0
carbamoyl,NC(=O)c1ccccc1F,NC(=O)c1[c]cccc1F + [H],115.4
methoxycarbonyl,COC(=O)c1ccccc1F,COC(=O)c1[c]cccc1F + [H],114.4
phenyl,Fc1ccccc1-c1ccccc1,Fc1ccc[c]c1-c1ccccc1 + [H],112.8
tert-butyl,CC(C)(C)c1ccccc1F,CC(C)(C)c1[c]cccc1F + [H],111.2
trifluoromethyl,Fc1ccccc1C(F)(F)F,Fc1ccc[c]c1C(F)(F)F + [H],114.5
formyl,O=Cc1ccccc1F,O=Cc1[c]cccc1F + [H],115.2
fluoro,Fc1ccccc1F,Fc1[c]cccc1F + [H],115.3
carboxy,O=C(O)c1ccccc1F,O=C(O)c1[c]cccc1F + [H],114.5
isopropyl,CC(C)c1ccccc1F,CC(C)c1[c]cccc1F + [H],112.1
aminomethyl,NCc1ccccc1F,NCc1[c]cccc1F + [H],112.8
acetyl,CC(=O)c1ccccc1F,CC(=O)c1[c]cccc1F + [H],114.7
mercapto,Fc1ccccc1S,Fc1ccc[c]c1S + [H],113.6
methyl,Cc1ccccc1F,Cc1[c]cccc1F + [H],112.8
hydroxymethyl,OCc1ccccc1F,OCc1[c]cccc1F + [H],113.5
H,Fc1ccccc1 (fluorobenzene),Fc1c[c]ccc1 + [H],112.9
acetamido,CC(=O)Nc1ccccc1F,CC(=O)Nc1[c]cccc1F + [H],113.7
nitro,O=[N+]([O-])c1ccccc1F,O=[N+]([O-])c1[c]cccc1F + [H],115.6
cyano,N#Cc1ccccc1F,N#Cc1[c]cccc1F + [H],114.9
methylthio,CSc1ccccc1F,CSc1[c]cccc1F + [H],113.6
amino,Nc1ccccc1F,Nc1[c]cccc1F + [H],113.5
chloro,Fc1ccccc1Cl,Fc1ccc[c]c1Cl + [H],114.5
benzyl,Fc1ccccc1Cc1ccccc1,Fc1ccc[c]c1Cc1ccccc1 + [H],112.7
methoxy,COc1ccccc1F,COc1[c]cccc1F + [H],112.8
bromo,Fc1ccccc1Br,Fc1ccc[c]c1Br + [H],114.1
dimethylamino,CN(C)c1ccccc1F,CN(C)c1[c]cccc1F + [H],110.1
ethynyl,C#Cc1ccccc1F,C#Cc1[c]cccc1F + [H],114.3
vinyl,C=Cc1ccccc1F,C=Cc1[c]cccc1F + [H],112.4